## Computed tautomeric equilibria (isolated molecules, 298.15 K, ±0.4 kcal/mol)

tautomer A	tautomer B	ΔH (A to B) (kcal/mol)	ΔG (A to B) (kcal/mol)
CC(=O)OOCB(O)O	C=C(O)OOCB(O)O	29.3	29.3
CC(=O)OOCC(N)=O	C=C(O)OOCC(=N)O	36.5	37.9
CC(=O)OOCC(N)=O	CC(=O)OOCC(=N)O	14.3	14.0
CC(=O)OOCC(N)=O	C=C(O)OOCC(N)=O	23.2	24.1
CC(=O)OOCCC#N	C=C(O)OOCCC#N	24.7	25.5
CC(=O)OOCCO	C=C(O)OOCCO	26.9	27.0